Electron affinities of radicals, computed (gas phase, 298.15 K, from a machine-learned potential, ±3 kJ/mol)

radical	anion	electron affinity (kJ/mol)
O=C(Nc1c[nH]cn1)C1C[N]CC2Cc3nncnc3CCC21	O=C(Nc1c[nH]cn1)C1C[N-]CC2Cc3nncnc3CCC21	143
O=C(Nc1c[nH]cn1)[C]1CNCC2Cc3nncnc3CCC12	O=C(Nc1c[nH]cn1)[C-]1CNCC2Cc3nncnc3CCC12	184
O=C([N]c1c[nH]cn1)C1CNCC2Cc3nncnc3CCC21	O=C([N-]c1c[nH]cn1)C1CNCC2Cc3nncnc3CCC21	272
O=C(NC1=C[N]C=N1)C1CNCC2Cc3nncnc3CCC21	O=C(Nc1c[n-]cn1)C1CNCC2Cc3nncnc3CCC21	291